# Interaction energies, computed (isolated molecules, molecules kept rigid in the shapes that they have in contact, zero with the same shapes far apart, ±0.4 kJ/mol)

## CC#C[C@@H](C)Br and C1CCOC1, Br···H

distance (Å)	energy (kJ/mol)
2.68	-14.5
2.88	-20.3
3.08	-21.7
3.28	-20.7
3.48	-18.7
3.78	-15.1
4.08	-11.7
4.58	-7.5
5.08	-4.8
6.08	-2.1
7.08	-1.1
9.08	-0.4

## C[C@@H](Br)[N+](=O)[O-] and Br, Br···Br

distance (Å)	energy (kJ/mol)
4.04	-11.9
4.24	-16.4
4.44	-17.5
4.64	-16.8
4.84	-15.1
5.14	-12.1
5.44	-9.3
5.94	-5.8
6.44	-3.7
7.44	-1.7
8.44	-0.8
10.44	-0.3

## FCF and c1ccoc1, C···C

distance (Å)	energy (kJ/mol)
3.03	-4.4
3.23	-10.4
3.43	-11.7
3.63	-11.1
3.83	-9.6
4.13	-7.3
4.43	-5.4
4.93	-3.2
5.43	-1.9
6.43	-0.8
7.43	-0.4
9.43	-0.1

## CC=C=CCC and Cl, C···Cl

distance (Å)	energy (kJ/mol)
3.13	-8.2
3.33	-17.4
3.53	-19.6
3.73	-18.4
3.93	-16.0
4.23	-12.0
4.53	-8.6
5.03	-4.9
5.53	-2.9
6.53	-1.1
7.53	-0.5
9.53	-0.1

## C[S@@](=O)C=C=O and C=C, S···C

distance (Å)	energy (kJ/mol)
3.62	-7.3
3.82	-13.2
4.02	-14.5
4.22	-13.7
4.42	-12.1
4.72	-9.4
5.02	-7.0
5.52	-4.3
6.02	-2.7
7.02	-1.1
8.02	-0.6
10.02	-0.2

## COC=O and OCCO, O···H

distance (Å)	energy (kJ/mol)
1.51	-12.0
1.71	-28.7
1.91	-32.3
2.11	-30.4
2.31	-26.5
2.61	-20.4
2.91	-15.2
3.41	-9.1
3.91	-5.4
4.91	-2.0
5.91	-0.8
7.91	-0.2